Electron affinities of radicals, calculated (isolated molecules, 298.15 K, ±0.03 eV)

| radical | anion | electron affinity (eV) |
| --- | --- | --- |
| CC(=O)Oc1cccc(C(C)C)c1[NH] | CC(=O)Oc1cccc(C(C)C)c1[NH-] | 2.062 |
| [CH2]C(=O)Oc1cccc(C(C)C)c1N | [CH2-]C(=O)Oc1cccc(C(C)C)c1N | 2.242 |
| CC(=O)Oc1cccc(C(C)C)c1[O] | CC(=O)Oc1cccc(C(C)C)c1[O-] | 2.632 |
| [CH2]C(=O)Oc1cccc(C(C)C)c1O | [CH2-]C(=O)Oc1cccc(C(C)C)c1O | 2.689 |
| [CH2]C(=O)Oc1cccc(C(F)(F)F)c1C#N | [CH2-]C(=O)Oc1cccc(C(F)(F)F)c1C#N | 2.801 |
| [CH2]C(=O)Oc1cccc(C(F)(F)F)c1C(N)=O | [CH2-]C(=O)Oc1cccc(C(F)(F)F)c1C(N)=O | 2.851 |
| CC(=O)Oc1cccc(C(F)(F)F)c1C([NH])=O | CC(=O)Oc1cccc(C(F)(F)F)c1C([NH-])=O | 3.456 |